A distorted molecule: calculated forces (kcal/mol/Å, ±0.2) and positions (Å); atoms in the order of the SMILES, hydrogens last

# N#Cc1ccc([C@H]2C=C[C@@H](Br)C=C2)cc1

Energy above the relaxed shape: 55.5 kcal/mol

25
forces, positions
N -42.6 97.2 -133.5 1.494 -3.951 3.960
C 57.4 -137.1 180.2 1.185 -3.238 2.984
C 7.3 20.3 -26.4 0.852 -2.447 1.916
C -23.1 5.9 5.9 0.935 -2.942 0.621
C 34.7 -69.5 -29.5 0.534 -2.084 -0.390
C -20.3 100.4 25.2 0.197 -0.817 -0.179
C -66.7 49.2 4.7 -0.113 0.090 -1.348
C 85.7 -85.3 -7.2 -1.702 0.691 -1.237
C -93.2 -76.3 3.5 -1.925 1.985 -1.047
C 112.0 -26.4 16.2 -0.998 3.022 -0.947
Br -2.8 3.9 19.0 -0.902 3.794 0.827
C -86.0 -96.4 14.2 0.474 2.600 -1.315
C -9.9 23.3 1.6 0.819 1.283 -1.456
C 40.7 -150.1 0.3 0.176 -0.207 1.116
C -37.1 89.6 -24.5 0.563 -1.128 2.189
H 4.9 -2.3 -6.3 1.154 -3.985 0.484
H -5.2 -2.0 3.1 0.628 -2.422 -1.420
H 5.5 -2.6 -8.3 -0.121 -0.494 -2.258
H 9.2 53.8 6.1 -2.371 -0.246 -1.315
H 8.0 25.7 -0.6 -3.008 2.094 -0.915
H -23.2 64.5 -46.2 -1.233 3.830 -1.492
H 54.2 56.4 -5.2 1.140 3.349 -1.347
H 4.8 3.8 -0.1 1.848 1.023 -1.664
H -16.2 66.3 19.4 -0.191 0.734 1.169
H 2.1 -12.5 -11.3 0.550 -0.727 3.214

Bond to hydrogen, length, relaxed length, force on H away from its neighbour:
C4–H16 1.075 1.080 4.0
C5–H17 1.088 1.082 -2.8
C7–H18 1.081 1.095 8.3
C8–H19 1.154 1.082 -49.4
C9–H20 1.096 1.082 -5.4
C10–H21 1.003 1.086 82.5
C12–H22 1.003 1.081 78.3
C13–H23 1.082 1.083 3.7
C14–H24 1.011 1.082 68.6
C15–H25 1.101 1.080 -15.1